Geometry and vibrations, calculated (isolated molecules, Å, at the energy minimum):

FC(F)(F)C[C@@H]1C[C@H]2OCC[C@H]2N1CNCCOc1cncs1, C14H20F3N3O2S

43
FC(F)(F)C[C@@H]1C[C@H]2OCC[C@H]2N1CNCCOc1cncs1 C14H20F3N3O2S
F 0.442 -1.861 4.905
H 0.155 -2.626 2.195
H 1.118 2.982 -1.221
O -2.740 -1.561 1.035
H -1.330 -2.103 3.007
C 0.867 1.027 0.514
H 2.789 2.562 -0.837
C -0.976 0.662 -3.705
N 0.380 -0.285 0.870
C -1.369 -1.900 0.853
H 1.926 -1.098 2.919
H -3.247 -1.292 -0.963
C -0.733 -0.755 0.032
C -0.399 -1.445 -3.943
H 2.841 1.241 -3.028
C 1.882 2.213 -1.354
C 0.375 0.829 -3.682
F -0.164 0.199 5.068
H -1.849 0.729 -1.141
C -0.646 -1.887 2.191
F 1.887 -0.356 5.429
H 0.084 1.800 0.539
C -3.097 -0.710 -0.047
H -4.027 -0.212 0.215
O 1.016 2.013 -3.635
H 2.071 0.234 -0.891
C -0.031 -0.489 2.261
S 1.163 -0.704 -3.887
H -0.799 0.235 2.569
H 1.601 0.619 3.158
H -0.488 -2.515 -4.046
H -0.346 -1.088 -0.928
N -1.407 -0.636 -3.846
C 0.824 -0.604 4.650
H 1.639 1.322 1.235
H -1.943 0.959 0.616
C 2.193 2.100 -2.832
C -1.905 0.218 -0.184
H -1.298 -2.864 0.346
H -1.685 1.468 -3.616
N 1.366 0.960 -0.844
H 2.701 2.997 -3.179
C 1.161 -0.376 3.202

Vibrational wavenumbers, cm⁻¹: 13, 21, 31, 34, 50, 65, 72, 78, 98, 112, 140, 146, 166, 225, 241, 261, 274, 282, 291, 330, 365, 406, 412, 422, 456, 506, 528, 543, 546, 565, 580, 584, 610, 611, 663, 675, 693, 743, 772, 781, 786, 815, 842, 843, 858, 873, 879, 895, 911, 939, 948, 958, 984, 1020, 1031, 1045, 1063, 1073, 1077, 1108, 1126, 1134, 1143, 1157, 1165, 1181, 1188, 1197, 1208, 1221, 1230, 1246, 1249, 1256, 1258, 1281, 1290, 1311, 1318, 1322, 1327, 1333, 1342, 1345, 1348, 1361, 1377, 1387, 1394, 1404, 1413, 1427, 1442, 1468, 1475, 1484, 1488, 1490, 1501, 1508, 1526, 1534, 1578, 2942, 2952, 2965, 2988, 3007, 3026, 3042, 3057, 3067, 3069, 3073, 3101, 3121, 3124, 3129, 3136, 3142, 3229, 3237, 3504
Zero-point energy: 218.3 kcal/mol
Entropy at 298.15 K (vibrations below 60 cm^-1 counted as 60): 644.1 J/(mol K)
Rotational constants (GHz): 0.425, 0.126, 0.108

C#C[C@@](N)(O)CCC=C, C7H11NO

20
C#C[C@@](N)(O)CCC=C C7H11NO
H -1.959 -1.254 -1.282
H -1.348 0.578 0.515
C -1.253 -0.459 -1.500
H 0.471 -1.610 -1.920
C 0.548 -1.159 0.159
C -1.713 0.715 -1.937
C 0.195 -0.771 -1.277
H 1.588 -1.482 0.198
H 0.313 -1.300 2.761
H -2.768 0.885 -2.091
H 0.795 0.207 3.153
C 1.144 1.155 0.808
C 1.745 2.140 0.461
H -0.075 -1.994 0.491
H 0.803 0.081 -1.584
H 2.279 3.011 0.172
H -1.036 1.531 -2.156
O -0.997 0.295 1.367
N 0.889 -0.523 2.459
C 0.379 -0.047 1.201

Vibrational wavenumbers, cm⁻¹: 45, 106, 143, 167, 186, 257, 282, 305, 397, 405, 447, 454, 471, 563, 608, 656, 657, 662, 716, 846, 889, 916, 941, 948, 1008, 1030, 1057, 1099, 1118, 1174, 1248, 1265, 1323, 1348, 1354, 1384, 1412, 1459, 1477, 1491, 1664, 1688, 2172, 3036, 3041, 3087, 3109, 3139, 3148, 3236, 3462, 3498, 3586, 3755
Zero-point energy: 105.7 kcal/mol
Entropy at 298.15 K (vibrations below 60 cm^-1 counted as 60): 407.0 J/(mol K)
Rotational constants (GHz): 2.249, 1.221, 1.067

O=[N+]([O-])[C@@H]1CCCC[C@@H]1F, C6H10FNO2

20
O=[N+]([O-])[C@@H]1CCCC[C@@H]1F C6H10FNO2
H 0.452 -1.645 -1.556
O 2.750 -0.884 1.283
N 2.335 -0.893 0.139
F -0.223 -2.021 0.290
H 0.361 -0.020 1.829
H -1.970 -1.110 -1.390
C -1.763 0.456 0.102
C 0.044 -1.092 -0.713
H 1.345 1.354 1.357
H -2.059 -0.217 0.909
C -0.696 1.419 0.611
C 1.080 -0.118 -0.178
C -1.239 -0.369 -1.069
C 0.573 0.669 1.012
O 2.854 -1.479 -0.799
H 1.376 0.541 -0.995
H -2.655 1.002 -0.205
H -1.069 1.981 1.467
H -0.460 2.148 -0.169
H -1.034 0.279 -1.925

Vibrational wavenumbers, cm⁻¹: 53, 105, 166, 189, 254, 299, 332, 382, 474, 487, 532, 623, 699, 773, 814, 843, 872, 913, 932, 943, 995, 1039, 1056, 1094, 1099, 1157, 1184, 1237, 1270, 1289, 1322, 1342, 1369, 1374, 1381, 1392, 1394, 1409, 1420, 1481, 1496, 1498, 1510, 1614, 3023, 3040, 3051, 3075, 3085, 3094, 3098, 3104, 3108, 3129
Zero-point energy: 104.2 kcal/mol
Entropy at 298.15 K (vibrations below 60 cm^-1 counted as 60): 388.6 J/(mol K)
Rotational constants (GHz): 2.332, 1.057, 0.885

O=[N+]([O-])[C@@H]1CCCC[C@H]1F, C6H10FNO2

20
O=[N+]([O-])[C@@H]1CCCC[C@H]1F C6H10FNO2
H -1.975 0.302 0.943
C 0.727 0.903 1.210
C -1.509 0.776 0.076
O 0.435 -3.266 -0.911
H 0.350 0.405 2.106
C -0.970 -0.298 -0.862
C 0.149 -1.074 -0.179
H 1.551 1.547 1.514
F 2.227 -0.911 0.915
H 0.012 2.246 -0.314
H -0.218 -1.653 0.666
C -0.390 1.701 0.544
H 1.735 0.294 -0.608
H -0.776 2.445 1.239
H -0.567 0.160 -1.768
N 0.687 -2.095 -1.140
H -2.288 1.344 -0.433
O 1.313 -1.680 -2.103
C 1.261 -0.153 0.267
H -1.756 -0.991 -1.161

Vibrational wavenumbers, cm⁻¹: 48, 102, 163, 176, 277, 285, 328, 408, 428, 460, 520, 550, 721, 750, 815, 865, 877, 917, 933, 979, 1011, 1064, 1082, 1100, 1124, 1168, 1173, 1243, 1269, 1279, 1322, 1329, 1354, 1372, 1380, 1391, 1398, 1408, 1424, 1496, 1497, 1504, 1514, 1617, 3032, 3038, 3044, 3051, 3080, 3094, 3097, 3103, 3108, 3123
Zero-point energy: 104.2 kcal/mol
Entropy at 298.15 K (vibrations below 60 cm^-1 counted as 60): 390.8 J/(mol K)
Rotational constants (GHz): 2.071, 1.083, 0.835

CC[C@@H](CC=O)C1CC1, C8H14O

23
CC[C@@H](CC=O)C1CC1 C8H14O
H 0.511 0.364 -0.997
H 0.365 0.464 2.037
C -1.707 -1.203 -1.235
H -3.153 0.269 -0.403
C -2.160 0.168 -0.814
C -1.125 -0.560 -0.008
H -1.071 -1.270 -2.106
H -1.460 -0.963 0.941
H -1.211 2.090 0.963
H 3.368 -1.888 -0.114
C 2.670 -1.049 -0.293
H 1.240 -1.709 1.116
C 1.243 -1.310 0.096
H 0.899 -2.135 -0.539
H 0.156 2.937 1.686
H 0.099 2.685 -0.056
H 1.687 1.112 1.080
C -0.133 2.231 0.908
H -2.395 -2.025 -1.110
O 3.073 -0.024 -0.789
H -1.825 1.007 -1.405
C 0.315 -0.107 -0.028
C 0.614 0.914 1.070

Vibrational wavenumbers, cm⁻¹: 69, 81, 100, 149, 152, 195, 245, 256, 325, 354, 433, 486, 680, 709, 764, 792, 829, 874, 888, 909, 960, 980, 1002, 1042, 1052, 1063, 1077, 1138, 1142, 1153, 1203, 1207, 1225, 1241, 1284, 1309, 1345, 1376, 1398, 1415, 1421, 1434, 1453, 1473, 1494, 1506, 1514, 1519, 1779, 2916, 3011, 3013, 3027, 3039, 3049, 3080, 3110, 3125, 3136, 3138, 3147, 3226, 3240
Zero-point energy: 128.3 kcal/mol
Entropy at 298.15 K (vibrations below 60 cm^-1 counted as 60): 414.9 J/(mol K)
Rotational constants (GHz): 2.093, 1.149, 0.848

COc1ccc([C@H]2C=C[C@@H](SC)C=C2)cc1, C14H16OS

32
COc1ccc([C@H]2C=C[C@@H](SC)C=C2)cc1 C14H16OS
C -0.027 -2.347 -0.159
H -2.496 -3.828 1.238
C 0.308 -1.363 0.927
C 0.419 1.942 -0.967
H 2.755 -0.192 1.224
O 2.063 3.574 -1.264
C -3.502 -0.953 -0.859
C -0.847 -1.159 1.866
H -4.399 -0.651 -1.395
H 1.141 -1.779 1.507
C 2.092 0.403 0.609
H -2.680 -1.054 -1.564
H 3.459 4.987 -1.536
H -1.343 -3.726 -1.035
C 0.806 -0.049 0.357
C 1.718 2.383 -0.703
C -0.026 0.743 -0.442
H -1.033 0.411 -0.652
H 0.732 -2.505 -0.915
C -1.994 -1.836 1.801
H 4.121 3.344 -1.396
H -0.221 2.557 -1.584
C 3.373 4.041 -1.013
S -3.877 -2.530 -0.082
C -1.174 -3.026 -0.227
H 3.568 1.928 0.307
H -3.263 -0.200 -0.111
H 3.538 4.199 0.054
H -0.708 -0.418 2.645
H -2.781 -1.642 2.519
C -2.286 -2.867 0.759
C 2.560 1.612 0.088

Vibrational wavenumbers, cm⁻¹: 11, 48, 59, 91, 102, 115, 181, 198, 198, 220, 244, 269, 285, 326, 378, 416, 424, 464, 491, 546, 553, 584, 585, 646, 675, 735, 738, 750, 794, 818, 824, 845, 874, 917, 929, 945, 976, 979, 991, 992, 995, 1008, 1022, 1031, 1084, 1110, 1125, 1180, 1183, 1194, 1209, 1213, 1227, 1229, 1258, 1292, 1329, 1337, 1348, 1352, 1361, 1399, 1436, 1454, 1470, 1480, 1496, 1506, 1518, 1552, 1630, 1663, 1674, 1720, 2991, 3020, 3026, 3040, 3088, 3130, 3145, 3156, 3157, 3158, 3170, 3178, 3180, 3190, 3206, 3219
Zero-point energy: 166.3 kcal/mol
Entropy at 298.15 K (vibrations below 60 cm^-1 counted as 60): 520.2 J/(mol K)
Rotational constants (GHz): 1.214, 0.216, 0.197